Bonds broken and formed (calculated, isolated molecules, 298.15 K, bond dissociation enthalpies in kcal/mol, machine-learned potential, ±0.5 kcal/mol)

O=CC1CCCCN1 + hydrogen peroxide (OO) → O=C(O)C1CCCCN1 + water (O); broken C-H in O=CC1CCCCN1 87.7, O-O in hydrogen peroxide (OO) 50.1; formed C-O in O=C(O)C1CCCCN1 108.1, H-O in water (O) 118.6; ΔH 137.8 - 226.7 = -88.9 kcal/mol

O=C(CF)NCCl + hydrogen fluoride (F) → FCF + O=CNCCl; broken C-C in O=C(CF)NCCl 89.9, F-H in hydrogen fluoride (F) 136.3; formed C-F in FCF 119.6, C-H in O=CNCCl 94.2; ΔH 226.2 - 213.8 = 12.4 kcal/mol